# Computed effects of one substituent (isolated molecules, 298.15 K, machine-learned potential, ±3 kJ/mol)

## Bond dissociation enthalpy

substituent     molecule                       product                                bond dissociation enthalpy (kJ/mol)
tert-butyl      COC(=O)c1ccc(C(C)(C)C)[nH]1    COC(=O)c1c[c]c(C(C)(C)C)[nH]1 + [H]    498.1
phenyl          COC(=O)c1ccc(-c2ccccc2)[nH]1   COC(=O)c1c[c]c(-c2ccccc2)[nH]1 + [H]   498.9
benzyl          COC(=O)c1ccc(Cc2ccccc2)[nH]1   COC(=O)c1c[c]c(Cc2ccccc2)[nH]1 + [H]   499.8
dimethylamino   COC(=O)c1ccc(N(C)C)[nH]1       COC(=O)c1c[c]c(N(C)C)[nH]1 + [H]       500.0
hydroxymethyl   COC(=O)c1ccc(CO)[nH]1          COC(=O)c1c[c]c(CO)[nH]1 + [H]          500.0
H               COC(=O)c1ccc[nH]1              COC(=O)c1c[c]c[nH]1 + [H]              500.3
amino           COC(=O)c1ccc(N)[nH]1           COC(=O)c1c[c]c(N)[nH]1 + [H]           501.7
hydroxy         COC(=O)c1ccc(O)[nH]1           COC(=O)c1c[c]c(O)[nH]1 + [H]           503.1
carboxy         COC(=O)c1ccc(C(=O)O)[nH]1      COC(=O)c1c[c]c(C(=O)O)[nH]1 + [H]      504.0
methylsulfonyl  COC(=O)c1ccc(S(C)(=O)=O)[nH]1  COC(=O)c1c[c]c(S(C)(=O)=O)[nH]1 + [H]  505.3
chloro          COC(=O)c1ccc(Cl)[nH]1          COC(=O)c1c[c]c(Cl)[nH]1 + [H]          505.8

substituent    molecule                            product                                      bond dissociation enthalpy (kJ/mol)
formyl         O=CCNS(=O)(=O)c1cccc(S)c1           O=C[CH]NS(=O)(=O)c1cccc(S)c1 + [H]           338.7
acetyl         CC(=O)CNS(=O)(=O)c1cccc(S)c1        CC(=O)[CH]NS(=O)(=O)c1cccc(S)c1 + [H]        349.3
ethynyl        C#CCNS(=O)(=O)c1cccc(S)c1           C#C[CH]NS(=O)(=O)c1cccc(S)c1 + [H]           353.4
carboxy        O=C(O)CNS(=O)(=O)c1cccc(S)c1        O=C(O)[CH]NS(=O)(=O)c1cccc(S)c1 + [H]        361.1
nitro          O=[N+]([O-])CNS(=O)(=O)c1cccc(S)c1  O=[N+]([O-])[CH]NS(=O)(=O)c1cccc(S)c1 + [H]  379.4
dimethylamino  CN(C)CNS(=O)(=O)c1cccc(S)c1         CN(C)[CH]NS(=O)(=O)c1cccc(S)c1 + [H]         381.9
methylthio     CSCNS(=O)(=O)c1cccc(S)c1            CS[CH]NS(=O)(=O)c1cccc(S)c1 + [H]            387.3
ethyl          CCCNS(=O)(=O)c1cccc(S)c1            CC[CH]NS(=O)(=O)c1cccc(S)c1 + [H]            397.1
hydroxy        O=S(=O)(NCO)c1cccc(S)c1             O=S(=O)(N[CH]O)c1cccc(S)c1 + [H]             397.3
tert-butyl     CC(C)(C)CNS(=O)(=O)c1cccc(S)c1      CC(C)(C)[CH]NS(=O)(=O)c1cccc(S)c1 + [H]      400.2
bromo          O=S(=O)(NCBr)c1cccc(S)c1            O=S(=O)(N[CH]Br)c1cccc(S)c1 + [H]            403.7
acetoxy        CC(=O)OCNS(=O)(=O)c1cccc(S)c1       CC(=O)O[CH]NS(=O)(=O)c1cccc(S)c1 + [H]       420.0

## Proton affinity

substituent     molecule                  product                       proton affinity (kJ/mol)
difluoromethyl  CC#CCC(=O)SCC(F)F         CC#CCC(=O)[SH+]CC(F)F         785.9
H               CC#CCC(=O)SC              CC#CCC(=O)[SH+]C              805.6
2-oxopropyl     CC#CCC(=O)SCCC(C)=O       CC#CCC(=O)[SH+]CCC(C)=O       808.2
hydroxymethyl   CC#CCC(=O)SCCO            CC#CCC(=O)[SH+]CCO            809.6
4-chlorophenyl  CC#CCC(=O)SCc1ccc(Cl)cc1  CC#CCC(=O)[SH+]Cc1ccc(Cl)cc1  811.4
2-thienyl       CC#CCC(=O)SCc1cccs1       CC#CCC(=O)[SH+]Cc1cccs1       819.1